Geometry, calculated (gas phase, Å, at the energy minimum):

C[C@@H](OC[C@H]1CCCC[C@@H]1C(N)=O)C1CCCCCC1, C17H31NO2

Rotational constants (GHz): 0.623, 0.148, 0.126

51
C17H31NO2
H 0.3693 2.0733 -2.5024
H 3.7506 -2.9218 1.8843
H 1.2703 0.6943 1.1925
C 0.7982 -1.3230 1.7906
C -2.2773 1.6016 0.9140
H -1.2719 3.3744 -3.6580
H -3.0258 0.9080 -3.8026
H -2.0294 1.4665 1.9657
C -1.0602 1.3367 0.0430
C 1.7332 -1.3442 3.0038
H -0.2979 2.1086 0.2257
H -2.0003 0.4298 -1.6068
H -1.2072 0.2774 -5.4681
H 0.7766 -1.9862 -0.2502
C 2.1663 -2.7780 3.3310
C -1.3670 1.3105 -1.4527
C -2.1899 2.8602 -3.3628
H -3.1783 2.4604 -1.4995
C 1.8969 -3.4235 0.9209
N 1.7334 0.2243 4.8712
C -1.0381 0.9942 -4.6615
H -2.9989 3.5714 -3.5387
C 0.3842 0.0975 1.4596
H -2.8666 1.9592 -5.1907
C 2.8228 -3.4477 2.1307
C -2.1539 2.5596 -1.8629
H 2.3894 -3.8734 0.0578
H -0.1043 -1.8772 2.0639
H 0.6761 -0.0394 -3.9175
H 1.2763 -3.3361 3.6307
H 1.0111 -4.0286 1.1338
O -0.5107 0.0646 0.3708
H -3.0709 0.8986 0.6598
H 0.6308 0.5688 -1.6339
H -0.0841 0.5654 2.3326
H 2.8451 -2.7721 4.1865
H -0.8355 -0.6244 -3.2595
H 2.6654 0.4729 4.6041
H 3.0975 -4.4728 2.3832
C -2.3661 1.6428 -4.2739
C -0.0814 1.1047 -2.2621
H 2.3414 -1.4112 0.3019
H 1.3613 0.5721 5.7362
C 1.0464 -0.7556 4.2220
H -1.7317 3.4298 -1.3494
H -0.3942 1.7763 -5.0757
C -0.2939 0.2857 -3.5345
H -2.6516 2.6156 0.7847
C 1.4633 -1.9997 0.5952
H 2.6264 -0.7533 2.7660
O -0.0450 -1.1366 4.6012

C[C@@H](OC[C@H]1CCCC[C@H]1C(N)=O)C1CCCCCC1, C17H31NO2

Rotational constants (GHz): 0.495, 0.215, 0.190

51
C17H31NO2
H 1.1537 -1.8008 -1.6716
C -3.0408 -0.9995 -1.5241
C 1.7131 0.8443 3.8365
H -0.3886 -2.2452 -3.3835
H 1.1229 3.9219 2.3283
H -4.0867 -1.3071 -1.4717
H 1.0924 2.8116 4.4294
C -0.7898 -1.6160 -2.5852
C -1.4811 0.8367 -2.2498
H -1.4365 1.8235 -2.7171
C -0.6921 -0.1632 -3.0969
C 0.9816 2.1613 3.5601
H -2.6481 -0.9899 -0.5072
C -2.9376 0.3998 -2.1183
H -2.7356 -2.0713 -3.3506
C 1.5323 2.9095 2.3458
C 0.7666 0.1826 -3.3536
C -0.3427 -2.4646 1.6645
H -0.0467 -2.9757 -1.1158
C 1.6506 0.7829 0.8876
H 2.6124 3.0172 2.4845
H -0.0921 1.9853 3.4462
C 0.7019 -0.1327 1.6702
H 1.6164 0.4928 -0.1629
H 0.2125 2.3545 0.7387
H -1.1428 -0.1700 -4.0957
H 1.8237 2.8281 0.2328
H -3.4853 1.1164 -1.5047
H -0.5791 -3.3101 1.0196
H 0.7253 1.8041 -2.0712
H 0.1901 -2.8451 2.5342
C -2.2571 -2.0002 -2.3688
H -2.3061 -2.9967 -1.9237
C 1.2746 2.2597 0.9891
C 0.1006 -1.9243 -1.3912
O 1.4634 -0.5156 -4.0699
H 1.9243 -1.1648 3.1129
H 0.3144 -0.7798 3.6778
H -0.2810 0.3516 1.6984
C 1.1575 -0.3835 3.1089
H -1.0445 0.9072 -1.2518
H -1.2797 -2.0157 1.9961
H 2.6815 0.6299 1.2226
C 0.4816 -1.4369 0.9080
H 1.4616 -1.8635 0.6507
H 2.7656 0.9812 3.5767
H -3.4040 0.4075 -3.1089
N 1.2492 1.3078 -2.7657
H 1.6964 0.6335 4.9070
O -0.1964 -1.0801 -0.2937
H 2.2285 1.5014 -2.8728

C#Cc1nc2c(N)nnc(COC)c2n1C(N)=O, C10H10N6O2

Rotational constants (GHz): 0.539, 0.424, 0.257

28
C10H10N6O2
H -4.5084 0.6939 3.6938
C -0.0143 -0.4983 0.1783
N -0.6813 0.2244 1.1608
O -0.5306 1.3825 3.1351
H 1.1346 0.9751 -2.7320
H 1.4961 2.7189 -2.7676
H -2.0397 -3.7464 -0.7755
N -2.0104 -1.5219 0.6393
H 2.4532 0.8893 0.6876
O 1.8403 1.8486 -0.9763
C -1.8714 -0.4575 1.3920
C -0.8606 -1.5574 -0.1068
N 0.2764 2.3605 1.2520
C -2.8610 0.0030 2.2992
H 0.6470 3.1184 1.7966
N -1.2817 -3.5399 -1.4011
C -0.2908 1.3687 1.9553
H -0.8509 -4.3093 -1.8813
H 3.1815 0.2752 -0.8146
C -3.7437 0.3686 3.0328
H 2.8194 1.5276 -2.7706
C 1.2334 -0.4451 -0.4852
C 2.2618 0.6365 -0.3534
C -0.4567 -2.5175 -1.0512
C 1.8203 1.7525 -2.3943
H 0.5702 2.2706 0.2864
N 0.7272 -2.4241 -1.6428
N 1.5402 -1.3969 -1.3563